**Calculated conformers (gas phase, atoms numbered as in the SMILES, hydrogens last, ±0.4 kJ/mol)**

NC[C@H](N)Cc1ccc(F)cc1

| conformer | shape | energy above the lowest (kJ/mol) |
| --- | --- | --- |
| 1 | H13-N1-C2-C3 48°; N1-C2-C3-N4 -60°; C2-C3-N4-H18 -69°; C2-C3-C5-C6 -176°; C3-C5-C6-C7 -100° | 0.00 |
| 2 | H13-N1-C2-C3 -75°; N1-C2-C3-N4 -59°; C2-C3-N4-H18 49°; C2-C3-C5-C6 66°; C3-C5-C6-C7 -92° | 0.32 |
| 3 | H13-N1-C2-C3 73°; N1-C2-C3-N4 -173°; C2-C3-N4-H18 -178°; C2-C3-C5-C6 -174°; C3-C5-C6-C7 78° | 0.72 |
| 4 | H13-N1-C2-C3 165°; N1-C2-C3-N4 61°; C2-C3-N4-H18 53°; C2-C3-C5-C6 -58°; C3-C5-C6-C7 -79° | 3.32 |
| 5 | H13-N1-C2-C3 -164°; N1-C2-C3-N4 -58°; C2-C3-N4-H18 -56°; C2-C3-C5-C6 67°; C3-C5-C6-C7 -95° | 4.30 |

NC[C@H](N)Cc1ccncc1

| conformer | shape | energy above the lowest (kJ/mol) |
| --- | --- | --- |
| 1 | H12-N1-C2-C3 -76°; N1-C2-C3-N4 -61°; C2-C3-N4-H17 50°; C2-C3-C5-C6 -178°; C3-C5-C6-C7 -92° | 0.00 |
| 2 | H12-N1-C2-C3 -77°; N1-C2-C3-N4 -62°; C2-C3-N4-H17 49°; C2-C3-C5-C6 -65°; C3-C5-C6-C7 -72° | 3.36 |
| 3 | H12-N1-C2-C3 172°; N1-C2-C3-N4 -64°; C2-C3-N4-H17 -71°; C2-C3-C5-C6 -180°; C3-C5-C6-C7 -106° | 4.28 |
| 4 | H12-N1-C2-C3 -169°; N1-C2-C3-N4 -173°; C2-C3-N4-H17 63°; C2-C3-C5-C6 -174°; C3-C5-C6-C7 -100° | 4.56 |
| 5 | H12-N1-C2-C3 67°; N1-C2-C3-N4 -59°; C2-C3-N4-H17 65°; C2-C3-C5-C6 -176°; C3-C5-C6-C7 -98° | 5.09 |

NC[C@H](N)OC(F)(F)F

| conformer | shape | energy above the lowest (kJ/mol) |
| --- | --- | --- |
| 1 | H10-N1-C2-C3 74°; N1-C2-C3-N4 57°; C2-C3-N4-H15 -175°; C2-C3-O5-C6 -147°; C3-O5-C6-F7 -174° | 0.00 |
| 2 | H10-N1-C2-C3 -55°; N1-C2-C3-N4 -179°; C2-C3-N4-H15 179°; C2-C3-O5-C6 -145°; C3-O5-C6-F7 -54° | 3.97 |
| 3 | H10-N1-C2-C3 -71°; N1-C2-C3-N4 -63°; C2-C3-N4-H15 175°; C2-C3-O5-C6 -70°; C3-O5-C6-F7 -158° | 12.79 |
| 4 | H10-N1-C2-C3 50°; N1-C2-C3-N4 -65°; C2-C3-N4-H15 -64°; C2-C3-O5-C6 48°; C3-O5-C6-F7 -77° | 16.95 |
| 5 | H10-N1-C2-C3 60°; N1-C2-C3-N4 -173°; C2-C3-N4-H15 -58°; C2-C3-O5-C6 53°; C3-O5-C6-F7 -79° | 17.38 |

NCCC(F)(F)F

| conformer | shape | energy above the lowest (kJ/mol) |
| --- | --- | --- |
| 1 | H8-N1-C2-C3 -69°; N1-C2-C3-C4 77°; C2-C3-C4-F5 60° | 0.00 |
| 2 | H8-N1-C2-C3 71°; N1-C2-C3-C4 179°; C2-C3-C4-F5 61° | 0.41 |
| 3 | H8-N1-C2-C3 -60°; N1-C2-C3-C4 -179°; C2-C3-C4-F5 61° | 1.67 |
| 4 | H8-N1-C2-C3 60°; N1-C2-C3-C4 74°; C2-C3-C4-F5 -61° | 1.80 |
| 5 | H8-N1-C2-C3 -176°; N1-C2-C3-C4 64°; C2-C3-C4-F5 165° | 7.88 |

NCC[C@H](N)[C@H]1CO1

| conformer | shape | energy above the lowest (kJ/mol) |
| --- | --- | --- |
| 1 | H9-N1-C2-C3 -179°; N1-C2-C3-C4 66°; C2-C3-C4-N5 -74°; C3-C4-N5-H16 174°; C3-C4-C6-C7 -144°; hydrogen bond N5-H···N1 2.20 Å | 0.00 |
| 2 | H9-N1-C2-C3 -66°; N1-C2-C3-C4 73°; C2-C3-C4-N5 -64°; C3-C4-N5-H16 -49°; C3-C4-C6-C7 93°; hydrogen bond N1-H···N5 2.28 Å | 0.49 |
| 3 | H9-N1-C2-C3 63°; N1-C2-C3-C4 -74°; C2-C3-C4-N5 61°; C3-C4-N5-H16 60°; C3-C4-C6-C7 97°; hydrogen bond N1-H···N5 2.26 Å | 1.54 |
| 4 | H9-N1-C2-C3 -179°; N1-C2-C3-C4 -58°; C2-C3-C4-N5 76°; C3-C4-N5-H16 177°; C3-C4-C6-C7 -135°; hydrogen bond N5-H···N1 2.25 Å | 2.99 |
| 5 | H9-N1-C2-C3 46°; N1-C2-C3-C4 -70°; C2-C3-C4-N5 64°; C3-C4-N5-H16 -179°; C3-C4-C6-C7 97°; hydrogen bond N1-H···N5 2.28 Å | 5.24 |

NCC[C@H](N)CF

| conformer | shape | energy above the lowest (kJ/mol) |
| --- | --- | --- |
| 1 | H8-N1-C2-C3 78°; N1-C2-C3-C4 -53°; C2-C3-C4-N5 -50°; C3-C4-N5-H15 -60°; C3-C4-C6-F7 -178° | 0.00 |
| 2 | H8-N1-C2-C3 -177°; N1-C2-C3-C4 -73°; C2-C3-C4-N5 60°; C3-C4-N5-H15 176°; C3-C4-C6-F7 -174°; hydrogen bond N1-H···N5 2.27 Å | 2.74 |
| 3 | H8-N1-C2-C3 70°; N1-C2-C3-C4 79°; C2-C3-C4-N5 64°; C3-C4-N5-H15 -176°; C3-C4-C6-F7 -174° | 4.35 |
| 4 | H8-N1-C2-C3 -178°; N1-C2-C3-C4 -49°; C2-C3-C4-N5 -53°; C3-C4-N5-H15 -179°; C3-C4-C6-F7 -63° | 5.08 |
| 5 | H8-N1-C2-C3 68°; N1-C2-C3-C4 -178°; C2-C3-C4-N5 -61°; C3-C4-N5-H15 -67°; C3-C4-C6-F7 63° | 6.94 |